Torsional energies (computed, gas phase, the rest relaxed at each angle, atoms numbered as in the SMILES, hydrogens last, ±0.4 kJ/mol)

CC#CCOC(C)=O:

C3-C4-O5-C6 angle (degrees): relative energy (kJ/mol)
- -150: 2
- -120: 3
- -90: 1
- -60: 4
- -30: 21
- 0: 34
- 30: 21
- 60: 4
- 90: 1
- 120: 3
- 150: 2
- 180: 0

C/N=C/CCl:

N2-C3-C4-Cl5 angle (degrees): relative energy (kJ/mol)
- -150: 2
- -120: 0
- -90: 5
- -60: 14
- -30: 13
- 0: 10
- 30: 13
- 60: 14
- 90: 5
- 120: 0
- 150: 2
- 180: 6